## Conformers, computed (gas phase, atoms numbered as in the SMILES, hydrogens last, from a machine-learned potential, ±0.4 kJ/mol)

### CS[C@@H]1C[C@H](C(N)=O)[C@@H](C(F)(F)F)CS1

conformer,shape,energy above the lowest (kJ/mol)
1,C1-S2-C3-C4 -170°; C4-C5-C6-N7 112°; C5-C6-N7-H23 19°; C5-C9-C10-F11 180°; S2 on C3 equatorial; C6 on C5 equatorial; C10 on C9 equatorial,0.00
2,C1-S2-C3-C4 55°; C4-C5-C6-N7 116°; C5-C6-N7-H23 18°; C5-C9-C10-F11 58°; S2 on C3 equatorial; C6 on C5 equatorial; C10 on C9 equatorial,0.22
3,C1-S2-C3-C4 -78°; C4-C5-C6-N7 115°; C5-C6-N7-H23 173°; C5-C9-C10-F11 178°; S2 on C3 equatorial; C6 on C5 equatorial; C10 on C9 equatorial,8.10

### CS[C@@H]1C[C@H](C(N)=O)[C@H](C(F)(F)F)CS1

conformer,shape,energy above the lowest (kJ/mol)
1,C1-S2-C3-C4 -167°; C4-C5-C6-N7 -18°; C5-C6-N7-H23 -172°; C5-C9-C10-F11 -172°; S2 on C3 equatorial; C6 on C5 equatorial; C10 on C9 axial,0.00
2,C1-S2-C3-C4 57°; C4-C5-C6-N7 -13°; C5-C6-N7-H23 -13°; C5-C9-C10-F11 -57°; S2 on C3 equatorial; C6 on C5 equatorial; C10 on C9 axial,1.32
3,C1-S2-C3-C4 55°; C4-C5-C6-N7 134°; C5-C6-N7-H23 171°; C5-C9-C10-F11 50°,1.77
4,C1-S2-C3-C4 54°; C4-C5-C6-N7 157°; C5-C6-N7-H23 171°; C5-C9-C10-F11 -53°; S2 on C3 equatorial; C6 on C5 equatorial; C10 on C9 axial,5.68
5,C1-S2-C3-C4 -167°; C4-C5-C6-N7 156°; C5-C6-N7-H23 170°; C5-C9-C10-F11 70°; S2 on C3 equatorial; C6 on C5 equatorial; C10 on C9 axial,7.30

### C[C@@H]([C@@H]1CC[C@H]2COC[C@H]2[C@H]1C(N)=O)n1cnnn1

conformer,shape,energy above the lowest (kJ/mol)
1,C1-C2-C3-C4 -86°; C10-C11-C12-N13 -92°; C11-C12-N13-H36 -23°; C1-C2-N15-C16 -37°; C2 on C3 equatorial; C7 on C6 equatorial; C9 on C10 axial; C12 on C11 equatorial,0.00
2,C1-C2-C3-C4 -167°; C10-C11-C12-N13 -110°; C11-C12-N13-H36 -25°; C1-C2-N15-C16 128°; C2 on C3 equatorial; C7 on C6 equatorial; C9 on C10 axial; C12 on C11 equatorial,0.72
3,C1-C2-C3-C4 52°; C10-C11-C12-N13 -84°; C11-C12-N13-H36 172°; C1-C2-N15-C16 147°; C2 on C3 equatorial; C7 on C6 equatorial; C9 on C10 axial; C12 on C11 equatorial,6.83
4,C1-C2-C3-C4 -76°; C10-C11-C12-N13 -93°; C11-C12-N13-H36 -172°; C1-C2-N15-C16 -46°,7.31